# Geometry (calculated, isolated molecules, Å, at the energy minimum)

## O=C(CNc1nnn[nH]1)NCS[C@@H]1CC[C@@H]2NCOC[C@H]21, C11H19N7O2S

Rotational constants (GHz): 0.372, 0.275, 0.215

40
C11H19N7O2S
H 0.6601 2.7142 -0.7760
H 0.7132 -2.3209 -0.2743
H -0.7228 -3.4742 1.0674
C 2.6517 -0.4832 0.2683
C 1.4397 1.2128 1.6035
C 0.5435 0.0476 1.2295
N -1.2618 2.3115 -0.1249
C 2.6614 1.0179 0.6701
H 2.3722 -0.5964 -0.7807
C -1.3079 -1.1791 -2.0409
H -1.1524 0.3409 -3.4995
H -0.2429 -0.5757 3.1363
H -3.3673 0.8216 -0.3743
C -2.6979 0.6646 -1.2181
N -1.0482 -0.6312 -3.2383
H 1.7548 1.0909 2.6443
H -1.9485 -1.0237 -0.1506
N 0.9683 -2.3381 0.7091
H -0.1755 4.1194 -0.1212
O -1.1689 -1.5635 1.5644
N -2.1204 -0.6569 -1.0830
O -1.0571 1.9926 -2.3515
C -0.1906 -2.6309 1.4941
C -0.0164 3.0499 0.0084
C -0.6004 -0.3797 2.1170
H 0.1166 -2.8490 2.5212
H 0.1581 0.2049 0.2169
N -0.0125 -2.4706 -3.1416
H 3.5788 1.3070 1.1780
H 1.9547 -1.2517 2.1530
N -0.6789 -2.3382 -1.9577
H -3.2841 0.7194 -2.1356
N -0.2104 -1.4656 -3.9097
C 1.5590 -1.0893 1.1407
C -1.6204 1.7403 -1.2917
S 0.7057 2.8697 1.6434
H 3.6161 -0.9661 0.4057
H -1.7338 2.0499 0.7233
H -1.4041 0.3549 2.1843
H 2.5694 1.6541 -0.2095

## O=C(CNc1nnn[nH]1)NCS[C@@H]1CC[C@H]2NCOC[C@@H]21, C11H19N7O2S

Rotational constants (GHz): 0.394, 0.261, 0.199

40
C11H19N7O2S
O -2.1829 -1.5606 1.6253
N 0.1190 -3.3968 0.3656
C -2.8569 -0.1825 -0.7192
C -1.0901 3.3150 0.5976
H 0.5654 -3.0423 1.1961
H 0.6169 4.4909 -0.1600
C 0.2458 1.3413 0.8747
H 2.5085 -2.0830 -0.2559
H -1.8828 -1.9178 -1.4846
N 0.9911 -2.4805 -2.8625
H -1.5365 3.6875 1.5178
H 3.8991 0.6610 0.2528
H -1.6869 -4.0026 -0.4405
C 1.0669 2.3634 0.1090
H 0.8867 2.1979 -0.9676
H 0.4187 1.5301 1.9397
N 2.4667 2.1635 0.4435
H -3.3663 -0.0029 0.2239
C 0.6617 -2.9631 -0.8091
C -1.3360 -3.4644 0.4366
O 2.1325 -0.1490 0.7892
H 0.4934 -0.2942 -0.4827
H -3.5865 -0.1865 -1.5260
H 0.7993 3.9497 1.5100
S -1.7882 1.2361 -1.0883
H -1.9031 1.3708 1.2819
N 1.9085 -2.4917 -0.9577
C 2.8447 0.8189 0.0417
H 3.0608 2.8312 -0.0332
N -2.2412 -1.4835 -0.6452
N 0.0684 -2.9800 -1.9863
C 0.7198 -0.0528 0.5624
H -1.6073 -4.0132 1.3330
H 2.6472 0.6370 -1.0280
H -1.6468 3.7510 -0.2292
N 2.0787 -2.1652 -2.2677
H 0.2544 -0.7845 1.2181
C -1.9707 -2.0798 0.5389
C 0.4170 3.6709 0.5277
C -1.1893 1.7605 0.5584

## O=C(CNc1nnn[nH]1)NCS[C@@H]1CC[C@H]2NCOC[C@H]21, C11H19N7O2S

Rotational constants (GHz): 0.377, 0.229, 0.172

40
C11H19N7O2S
C 1.0176 1.1471 2.1513
H 0.7555 2.3381 3.8992
H 1.1717 0.7713 -3.0186
C 1.1371 -0.8571 -1.6008
H 0.5171 -1.2982 -3.6270
H 1.9879 -1.1231 -0.9735
O 0.9476 -3.0485 -2.6411
N 1.7524 1.8457 1.2620
C 1.2264 -1.6841 -2.8816
C -1.1605 -0.1332 -1.4875
C 1.0833 0.6497 -1.9350
N -2.1557 1.5315 1.5761
N -0.9480 1.1945 3.6223
N -2.9393 0.0374 2.9190
H -0.2769 2.8453 2.5562
H -0.6888 1.9239 -2.1409
H -0.5922 0.3511 4.0510
H 3.7086 1.5122 0.5999
C -1.9527 0.9256 2.7246
N -0.6279 -2.5357 -0.9097
N -3.3077 0.9903 1.0772
H -0.5851 -4.2365 -2.0834
C 0.1377 1.9842 3.0745
H -0.2745 1.5362 -0.4782
C -0.3899 -3.1720 -2.1725
H -3.1191 -0.5878 3.6828
O 1.0652 -0.0674 2.2767
H -1.4235 -0.4258 -2.5069
H -1.0612 -2.7392 -2.9214
H 2.2273 -1.6250 -3.3071
H 1.5669 2.8265 1.1391
H -0.0726 -0.8781 0.1825
H -2.0800 -0.0305 -0.9172
N -3.7838 0.0961 1.8596
S 2.4947 1.6440 -1.3755
C -0.3118 1.1363 -1.4911
C 2.6896 1.2104 0.3591
H -0.1443 -3.0524 -0.1872
C -0.1945 -1.1416 -0.8701
H 2.6032 0.1385 0.5136

## N#CC[C@@H](CO)CCc1ccccc1, C12H15NO

Rotational constants (GHz): 1.400, 0.309, 0.274

29
C12H15NO
C -0.5518 1.6921 -2.2138
O 2.8475 -3.0879 1.4485
H -0.4716 -1.0053 0.4533
H 1.8509 0.4484 2.3251
C 0.4056 -0.8984 2.9757
C 1.6447 -1.1296 0.8392
C 1.6566 -2.6456 0.8110
C 0.3592 0.9253 0.0087
H 1.6226 -2.9875 -0.2268
H 0.7718 -3.0300 1.3290
H -4.1286 1.8804 -0.7875
C -3.1277 1.8262 -1.1922
N -0.6120 -1.1257 3.4761
H 2.8132 -4.0410 1.5352
H 0.5305 -0.9686 -0.9843
H -2.2513 1.2184 0.6702
H 0.1998 1.3085 1.0182
C -2.0695 1.4550 -0.3709
C -1.6074 2.0648 -3.0391
C 0.4572 -0.6005 0.0416
H 2.4732 -1.1194 2.8307
H 2.5724 -0.7841 0.3753
H 1.3025 1.3427 -0.3518
H -1.4200 2.3060 -4.0761
C -2.8993 2.1313 -2.5299
C -0.7698 1.3828 -0.8723
C 1.6690 -0.6245 2.2893
H -3.7214 2.4206 -3.1688
H 0.4538 1.6457 -2.6133

## NC(=O)[C@@H]1NC(=O)[C@@H]1C(=O)O, C5H6N2O4

Rotational constants (GHz): 1.499, 1.112, 0.727

17
C5H6N2O4
C -0.5657 -0.5676 -0.7291
O 1.3769 -1.9472 1.5216
O 1.2483 2.0231 -0.1965
N -1.5594 1.6607 -0.6394
H -0.6421 2.0408 -0.8251
O -2.6105 -0.0909 0.3614
N -0.5115 -1.7827 0.0924
H -2.2672 2.2859 -0.2945
H 2.2524 -0.1946 1.5731
H -1.3001 -2.2325 0.5327
C 0.7161 -1.5134 0.6084
H -0.7297 -0.7671 -1.7872
H 1.6009 -0.6154 -1.1743
O 2.2581 0.7444 1.3060
C 0.9329 -0.3457 -0.3568
C 1.4650 0.9279 0.2538
C -1.6644 0.3745 -0.2466

## NC(=O)[C@@H]1NC(=O)[C@H]1C(=O)O, C5H6N2O4

Rotational constants (GHz): 1.602, 0.875, 0.661

17
C5H6N2O4
H 1.1745 -0.0146 -0.9710
C -1.4409 0.5434 -1.1025
O -1.8873 -0.2034 -1.9494
O 0.4503 -2.5284 0.9427
N -0.3867 0.9397 1.1786
H -1.8201 2.3133 -2.0271
N -1.4551 1.8929 -1.1927
O 1.8764 0.8748 1.8531
O 2.2908 -2.0899 -0.2661
H -1.0205 2.4572 -0.4877
C -0.7798 -0.0222 0.1378
H -0.9170 1.2551 1.9760
C 0.7181 -0.3606 -0.0482
H -1.3484 -0.8762 0.4972
C 1.1009 -1.7780 0.2666
C 0.9445 0.5832 1.1658
H 2.5004 -2.9864 0.0265